Conformers, calculated (isolated molecules, atoms numbered as in the SMILES, hydrogens last, machine-learned potential, ±0.4 kJ/mol)

C=C[C@@H]1CC[C@@H](CF)C1=O

conformer  shape                                 energy above the lowest (kJ/mol)
1          C1-C2-C3-C4 -11°; C5-C6-C7-F8 55°     0.0
2          C1-C2-C3-C4 -122°; C5-C6-C7-F8 55°    2.4
3          C1-C2-C3-C4 121°; C5-C6-C7-F8 -65°    7.9
4          C1-C2-C3-C4 -12°; C5-C6-C7-F8 -162°   12.1
5          C1-C2-C3-C4 -126°; C5-C6-C7-F8 -160°  14.8

C=C[C@@H]1CC[C@H](CF)C1=O

conformer  shape                                energy above the lowest (kJ/mol)
1          C1-C2-C3-C4 -121°; C5-C6-C7-F8 -52°  0.0
2          C1-C2-C3-C4 -12°; C5-C6-C7-F8 67°    0.1
3          C1-C2-C3-C4 -2°; C5-C6-C7-F8 65°     0.2
4          C1-C2-C3-C4 -130°; C5-C6-C7-F8 -55°  1.5
5          C1-C2-C3-C4 115°; C5-C6-C7-F8 -53°   6.2

C=C[C@@H]1CC[C@@H](CN)C1=O

conformer  shape                                                   energy above the lowest (kJ/mol)
1          C1-C2-C3-C4 -12°; C5-C6-C7-N8 65°; C6-C7-N8-H22 -164°   0.0
2          C1-C2-C3-C4 -124°; C5-C6-C7-N8 66°; C6-C7-N8-H22 79°    2.6
3          C1-C2-C3-C4 -11°; C5-C6-C7-N8 -174°; C6-C7-N8-H22 -52°  3.8
4          C1-C2-C3-C4 -11°; C5-C6-C7-N8 64°; C6-C7-N8-H22 62°     4.6
5          C1-C2-C3-C4 -12°; C5-C6-C7-N8 55°; C6-C7-N8-H22 153°    5.2

C=C[C@@H]1CC[C@H](CN)C1=O

conformer  shape                                                                                  energy above the lowest (kJ/mol)
1          C1-C2-C3-C4 -1°; C5-C6-C7-N8 -62°; C6-C7-N8-H22 -76°                                   0.0
2          C1-C2-C3-C4 -3°; C5-C6-C7-N8 169°; C6-C7-N8-H22 180°; hydrogen bond N8-H···O10 2.29 Å  0.0
3          C1-C2-C3-C4 -11°; C5-C6-C7-N8 -58°; C6-C7-N8-H22 -77°                                  0.7
4          C1-C2-C3-C4 -3°; C5-C6-C7-N8 66°; C6-C7-N8-H22 -69°                                    3.4
5          C1-C2-C3-C4 -3°; C5-C6-C7-N8 62°; C6-C7-N8-H22 -175°                                   4.6

C=C[C@@H]1CC[C@@H](COC)C1=O

conformer  shape                                                   energy above the lowest (kJ/mol)
1          C1-C2-C3-C4 -12°; C5-C6-C7-O8 55°; C6-C7-O8-C9 173°     0.0
2          C1-C2-C3-C4 -122°; C5-C6-C7-O8 56°; C6-C7-O8-C9 172°    2.3
3          C1-C2-C3-C4 -12°; C5-C6-C7-O8 -64°; C6-C7-O8-C9 -179°   2.5
4          C1-C2-C3-C4 -1°; C5-C6-C7-O8 54°; C6-C7-O8-C9 176°      4.4
5          C1-C2-C3-C4 -122°; C5-C6-C7-O8 -64°; C6-C7-O8-C9 -178°  5.0

C=C[C@@H]1CC[C@H](Cl)C1=O

conformer  shape              energy above the lowest (kJ/mol)
1          C1-C2-C3-C4 -13°   0.0
2          C1-C2-C3-C4 -127°  0.8
3          C1-C2-C3-C4 115°   4.6
4          C1-C2-C3-C4 -4°    4.6
5          C1-C2-C3-C4 -134°  7.3

18
C=C[C@@H]1CC[C@H](Cl)C1=O conformer 1, 0.0 kJ/mol
C -0.184 1.920 1.893
C -0.876 1.473 0.848
C -0.724 0.114 0.240
C 0.478 -0.736 0.649
C 0.671 -1.689 -0.538
C 0.428 -0.812 -1.753
Cl 1.876 0.179 -2.117
C -0.655 0.166 -1.288
O -1.351 0.830 -2.008
H -0.349 2.916 2.277
H 0.557 1.313 2.394
H -1.612 2.109 0.371
H -1.643 -0.455 0.438
H 1.359 -0.102 0.755
H 0.324 -1.264 1.587
H -0.098 -2.466 -0.521
H 1.645 -2.171 -0.559
H 0.156 -1.324 -2.670

18
C=C[C@@H]1CC[C@H](Cl)C1=O conformer 2, 0.8 kJ/mol
C -0.067 -0.067 -2.958
C 0.225 -0.471 -1.724
C -0.137 0.282 -0.487
C 1.025 0.574 0.472
C 0.371 0.641 1.858
C -0.658 -0.471 1.827
Cl 0.130 -2.065 2.066
C -1.161 -0.465 0.380
O -2.202 -0.932 0.006
H -0.596 0.860 -3.134
H 0.209 -0.655 -3.821
H 0.750 -1.408 -1.572
H -0.631 1.217 -0.769
H 1.554 1.488 0.212
H 1.740 -0.248 0.443
H -0.160 1.589 1.976
H 1.075 0.538 2.679
H -1.466 -0.407 2.547

18
C=C[C@@H]1CC[C@H](Cl)C1=O conformer 3, 4.6 kJ/mol
C 2.386 0.414 -1.072
C 1.587 -0.627 -0.850
C 0.456 -0.680 0.134
C -0.931 -0.843 -0.513
C -1.898 -0.213 0.496
C -1.148 1.003 1.004
Cl -1.209 2.333 -0.199
C 0.311 0.540 1.041
O 1.170 1.037 1.721
H 2.307 1.330 -0.505
H 3.155 0.359 -1.829
H 1.720 -1.531 -1.435
H 0.624 -1.521 0.818
H -0.961 -0.284 -1.448
H -1.172 -1.881 -0.731
H -2.052 -0.889 1.342
H -2.868 0.037 0.075
H -1.476 1.417 1.950

18
C=C[C@@H]1CC[C@H](Cl)C1=O conformer 4, 4.6 kJ/mol
C 0.532 -1.741 1.588
C 0.834 -1.534 0.308
C 0.948 -0.197 -0.378
C 0.601 1.027 0.471
C -0.918 1.185 0.318
C -1.136 0.898 -1.159
Cl -2.780 0.417 -1.591
C -0.100 -0.179 -1.496
O -0.114 -0.895 -2.460
H 0.347 -0.931 2.280
H 0.465 -2.745 1.979
H 0.994 -2.383 -0.346
H 1.934 -0.130 -0.840
H 0.911 0.931 1.508
H 1.103 1.904 0.061
H -1.443 0.432 0.907
H -1.283 2.166 0.609
H -0.895 1.776 -1.761